# Computed vibrations of CO/C=C/CO, C4H8O2 (isolated molecules, harmonic)

Frequencies (harmonic, cm-1): 104, 120, 224, 259, 320, 334, 377, 481, 637, 825, 928, 973, 991, 1048, 1138, 1185, 1190, 1229, 1263, 1305, 1347, 1384, 1429, 1478, 1503, 1516, 1519, 1705, 3016, 3025, 3094, 3098, 3163, 3189, 3199, 3834
Zero-point energy: 74.9 kcal/mol
Entropy at 298.15 K (vibrations below 60 cm^-1 counted as 60): 343.3 J/(mol K)
Rotational constants (GHz): 10.778, 1.553, 1.466